Snowman cut from silver chloride, Ag15Cl15, computed

Root-mean-square spreads of the atoms along three axes (Å): as cut 4.6 × 1.8 × 1.7, relaxed 3.3 × 2.1 × 1.8

Energy released: 11.2 eV, ±2%